A distorted molecule: calculated positions (Å) and forces (kJ/mol/Å, ±0.9); atoms in the order of the SMILES, hydrogens last

C=CCCSSC[SiH3]

Energy above the relaxed shape: 592.6 kJ/mol

atom  x (Å)   y (Å)   z (Å)   Fx (kJ/mol/Å)  Fy (kJ/mol/Å)  Fz (kJ/mol/Å)
C1    -2.636  1.265   1.684   -1732.4        -257.0         -868.0
C2    -1.635  1.582   2.138   1830.2         306.7          427.3
C3    -0.229  1.664   1.265   -103.5         -92.4          121.7
C4    0.657   0.417   1.674   -537.9         111.2          -1244.2
S5    2.199   0.513   0.651   -110.0         -34.6          -113.2
S6    1.345   0.408   -1.310  139.6          -233.4         88.2
C7    1.403   -1.643  -1.555  -1376.2        783.5          17.6
Si8   0.862   -2.029  -3.201  -287.7         127.6          -279.1
H9    -2.936  1.315   0.572   106.5          -31.0          138.7
H10   -3.589  1.337   2.209   23.2           -89.0          53.6
H11   -1.341  1.439   3.151   -27.3          71.3           101.8
H12   -0.361  1.604   0.116   -12.5          17.1           200.6
H13   0.324   2.575   1.540   -26.4          -18.7          -19.7
H14   0.006   -0.572  1.407   146.9          202.9          1.0
H15   0.958   0.166   2.477   360.0          -176.3         1084.0
H16   2.164   -2.023  -1.368  1214.3         -524.1         362.0
H17   0.527   -1.865  -0.767  208.6          1.2            -174.4
H18   -0.649  -1.458  -3.430  171.9          -64.9          36.6
H19   0.775   -3.452  -3.383  9.5            -77.8          -3.0
H20   1.612   -1.436  -4.372  3.3            -21.9          68.4